## Computed conformers (isolated molecules, atoms numbered as in the SMILES, hydrogens last, ±0.1 kcal/mol)

### c1ccc(O[C@H]2O[C@H]2c2cccs2)cc1

conformer,shape,relative energy (kcal/mol)
1,C3-C4-O5-C6 159°; C4-O5-C6-O7 85°; O7-C8-C9-C10 -134°,0.00
2,C3-C4-O5-C6 161°; C4-O5-C6-O7 85°; O7-C8-C9-C10 24°,0.59
3,C3-C4-O5-C6 4°; C4-O5-C6-O7 -154°; O7-C8-C9-C10 22°,1.44

### c1ccc(O[C@H]2O[C@@H]2c2cccs2)cc1

conformer,shape,relative energy (kcal/mol)
1,C3-C4-O5-C6 161°; C4-O5-C6-O7 87°; O7-C8-C9-C10 160°,0.00
2,C3-C4-O5-C6 162°; C4-O5-C6-O7 84°; O7-C8-C9-C10 -14°,0.50
3,C3-C4-O5-C6 11°; C4-O5-C6-O7 -163°; O7-C8-C9-C10 -11°,1.62
4,C3-C4-O5-C6 -174°; C4-O5-C6-O7 -159°; O7-C8-C9-C10 -10°,1.65

### C#CCC=C=CCc1ccc(C#N)cc1

conformer,shape,relative energy (kcal/mol)
1,C2-C3-C4-C5 -109°; C5-C6-C7-C8 -101°; C6-C7-C8-C9 72°,0.00
2,C2-C3-C4-C5 -113°; C5-C6-C7-C8 -98°; C6-C7-C8-C9 -104°,0.01
3,C2-C3-C4-C5 -106°; C5-C6-C7-C8 -94°; C6-C7-C8-C9 -107°,0.02
4,C2-C3-C4-C5 -123°; C5-C6-C7-C8 118°; C6-C7-C8-C9 104°,0.19
5,C2-C3-C4-C5 121°; C5-C6-C7-C8 -116°; C6-C7-C8-C9 -97°,0.37

### C=C(C)CSCc1ccc(C)cc1

conformer,shape,relative energy (kcal/mol)
1,C1-C2-C4-S5 -115°; C2-C4-S5-C6 68°; C4-S5-C6-C7 63°; S5-C6-C7-C8 -124°,0.00
2,C1-C2-C4-S5 15°; C2-C4-S5-C6 66°; C4-S5-C6-C7 52°; S5-C6-C7-C8 -109°,1.05
3,C1-C2-C4-S5 15°; C2-C4-S5-C6 66°; C4-S5-C6-C7 53°; S5-C6-C7-C8 -108°,1.06
4,C1-C2-C4-S5 -111°; C2-C4-S5-C6 66°; C4-S5-C6-C7 176°; S5-C6-C7-C8 -87°,1.57
5,C1-C2-C4-S5 -123°; C2-C4-S5-C6 58°; C4-S5-C6-C7 -87°; S5-C6-C7-C8 -57°,1.71